## Computed bonds broken and formed (isolated molecules, 298.15 K, bond dissociation enthalpies in kcal/mol, ±0.6 kcal/mol)

c1ccc(-c2cc(C3CC3)no2)cc1 + ammonia (N) → aminocyclopropane (NC1CC1) + c1ccc(-c2ccno2)cc1: ΔH 13.5 kcal/mol
  broken: C-C in c1ccc(-c2cc(C3CC3)no2)cc1 118.9, N-H in ammonia (N) 107.2
  formed: C-N in aminocyclopropane (NC1CC1) 95.6, C-H in c1ccc(-c2ccno2)cc1 117.0